## Computed isomers of C7H11NO3 (gas phase, 298.15 K, ±0.009 eV)

isomer: ΔH relative to the lowest isomer listed (eV)
N#C[C@](O)(CCCO)[C@@H]1CO1: 0.000
N#C[C@](O)(CCCO)[C@H]1CO1: 0.075